Isomers of C4H6ClNO3 (computed, gas phase, 298.15 K, machine-learned potential, ±0.4 kcal/mol)

isomer	enthalpy above the lowest of these (kcal/mol)
O=[N+]([O-])[C@H]1C[C@H](Cl)CO1	54.6
O=[N+]([O-])[C@H]1CO[C@H](Cl)C1	53.8
O=C(O)[C@H](NCl)[C@@H]1CO1	31.6
CC(=O)CN(Cl)C(=O)O	0.0